**Computed reaction energies (isolated molecules, 298.15 K, machine-learned potential, ±2 kJ/mol)**

reaction: type, heat of reaction (kJ/mol)
C#CC=CCS + O = C#CCC(O)CS: addition of water to the C=C bond, -42
C#CC=CCS + Cl = C#CCC(Cl)CS: addition of hydrogen chloride to the C=C bond, -55
C#CC=CCS + C = C#CC=CC + CS: exchange of groups with methane, 13
C#CC=CCS + Cl = C#CC(Cl)CCS: addition of hydrogen chloride to the C=C bond, -40